**Electron affinities of radicals (computed, isolated molecules, 298.15 K, machine-learned potential, ±0.02 eV)**

radical: anion | electron affinity (eV)
COC1CCN([N]C(C)=O)C(=O)C1: COC1CCN([N-]C(C)=O)C(=O)C1 | 2.618
[CH2]C(=O)NN1CCC(OC)CC1=O: [CH2-]C(=O)NN1CCC(OC)CC1=O | 1.939
COC1[CH]C(=O)N(NC(C)=O)CC1: COC1[CH-]C(=O)N(NC(C)=O)CC1 | 2.279
[C]#CCNC(=O)C(N)S(C)(=O)=O: [C-]#CCNC(=O)C(N)S(C)(=O)=O | 3.691
C#CC[N]C(=O)C(N)S(C)(=O)=O: C#CC[N-]C(=O)C(N)S(C)(=O)=O | 3.767
C#CCNC(=O)[C](N)S(C)(=O)=O: C#CCNC(=O)[C-](N)S(C)(=O)=O | 2.156
C#CCNC(=O)C(N)S([CH2])(=O)=O: C#CCNC(=O)C(N)S([CH2-])(=O)=O | 2.740
[C]#Cc1cccc(C=CB(O)O)c1: [C-]#Cc1cccc(C=CB(O)O)c1 | 3.353
C#Cc1cccc(C=CB([O])O)c1: C#Cc1cccc(C=CB([O-])O)c1 | 3.344
[CH2]S(=O)(=O)c1cnc(C(=O)OC)cn1: [CH2-]S(=O)(=O)c1cnc(C(=O)OC)cn1 | 2.831
O=C([CH]c1ccccc1)Nc1cccc(Cl)c1: O=C([CH-]c1ccccc1)Nc1cccc(Cl)c1 | 2.225
O=C(Cc1ccccc1)[N]c1cccc(Cl)c1: O=C(Cc1ccccc1)[N-]c1cccc(Cl)c1 | 3.107